# Effects of one substituent, calculated (gas phase, 298.15 K, machine-learned potential, ±2 kJ/mol)

## Bond dissociation enthalpy

substituent	molecule	product	bond dissociation enthalpy (kJ/mol)
ethynyl	C#Cc1ccnc(N)n1	C#Cc1[c]cnc(N)n1 + [H]	487.6
cyano	N#Cc1ccnc(N)n1	N#Cc1[c]cnc(N)n1 + [H]	490.8
dimethylamino	CN(C)c1ccnc(N)n1	CN(C)c1[c]cnc(N)n1 + [H]	476.6
phenyl	Nc1nccc(-c2ccccc2)n1	Nc1nc[c]c(-c2ccccc2)n1 + [H]	478.8
hydroxymethyl	Nc1nccc(CO)n1	Nc1nc[c]c(CO)n1 + [H]	485.4
aminomethyl	NCc1ccnc(N)n1	NCc1[c]cnc(N)n1 + [H]	483.3
acetoxy	CC(=O)Oc1ccnc(N)n1	CC(=O)Oc1[c]cnc(N)n1 + [H]	484.7
mercapto	Nc1nccc(S)n1	Nc1nc[c]c(S)n1 + [H]	486.6
acetamido	CC(=O)Nc1ccnc(N)n1	CC(=O)Nc1[c]cnc(N)n1 + [H]	487.7
benzyl	Nc1nccc(Cc2ccccc2)n1	Nc1nc[c]c(Cc2ccccc2)n1 + [H]	484.0
fluoro	Nc1nccc(F)n1	Nc1nc[c]c(F)n1 + [H]	493.0
tert-butyl	CC(C)(C)c1ccnc(N)n1	CC(C)(C)c1[c]cnc(N)n1 + [H]	479.5
methylsulfonyl	CS(=O)(=O)c1ccnc(N)n1	CS(=O)(=O)c1[c]cnc(N)n1 + [H]	495.4
H	Nc1ncccn1	Nc1nc[c]cn1 + [H]	484.5
hydroxy	Nc1nccc(O)n1	Nc1nc[c]c(O)n1 + [H]	491.6
methylthio	CSc1ccnc(N)n1	CSc1[c]cnc(N)n1 + [H]	486.3
formyl	Nc1nccc(C=O)n1	Nc1nc[c]c(C=O)n1 + [H]	492.3
methoxycarbonyl	COC(=O)c1ccnc(N)n1	COC(=O)c1[c]cnc(N)n1 + [H]	490.9
carboxy	Nc1nccc(C(=O)O)n1	Nc1nc[c]c(C(=O)O)n1 + [H]	495.0
ethyl	CCc1ccnc(N)n1	CCc1[c]cnc(N)n1 + [H]	483.1
carbamoyl	NC(=O)c1ccnc(N)n1	NC(=O)c1[c]cnc(N)n1 + [H]	493.9
isopropyl	CC(C)c1ccnc(N)n1	CC(C)c1[c]cnc(N)n1 + [H]	483.3
trifluoromethyl	Nc1nccc(C(F)(F)F)n1	Nc1nc[c]c(C(F)(F)F)n1 + [H]	490.5
bromo	Nc1nccc(Br)n1	Nc1nc[c]c(Br)n1 + [H]	489.7
chloro	Nc1nccc(Cl)n1	Nc1nc[c]c(Cl)n1 + [H]	490.6
amino	Nc1ccnc(N)n1	Nc1[c]cnc(N)n1 + [H]	483.9
acetyl	CC(=O)c1ccnc(N)n1	CC(=O)c1[c]cnc(N)n1 + [H]	491.9
methoxy	COc1ccnc(N)n1	COc1[c]cnc(N)n1 + [H]	490.6
vinyl	C=Cc1ccnc(N)n1	C=Cc1[c]cnc(N)n1 + [H]	483.3
nitro	Nc1nccc([N+](=O)[O-])n1	Nc1nc[c]c([N+](=O)[O-])n1 + [H]	494.2
cyclopropyl	Nc1nccc(C2CC2)n1	Nc1nc[c]c(C2CC2)n1 + [H]	483.9

## Proton affinity

substituent	molecule	product	proton affinity (kJ/mol)
mercapto	Oc1ncccc1S	Oc1[nH+]cccc1S	914.1
isopropyl	CC(C)c1cccnc1O	CC(C)c1ccc[nH+]c1O	934.9
formyl	O=Cc1cccnc1O	O=Cc1ccc[nH+]c1O	915.0
cyano	N#Cc1cccnc1O	N#Cc1ccc[nH+]c1O	871.0
ethynyl	C#Cc1cccnc1O	C#Cc1ccc[nH+]c1O	920.9
methoxy	COc1cccnc1O	COc1ccc[nH+]c1O	945.4
amino	Nc1cccnc1O	Nc1ccc[nH+]c1O	924.3
methylthio	CSc1cccnc1O	CSc1ccc[nH+]c1O	932.4
dimethylamino	CN(C)c1cccnc1O	CN(C)c1ccc[nH+]c1O	956.4
methylsulfonyl	CS(=O)(=O)c1cccnc1O	CS(=O)(=O)c1ccc[nH+]c1O	910.4
carboxy	O=C(O)c1cccnc1O	O=C(O)c1ccc[nH+]c1O	925.3
hydroxymethyl	OCc1cccnc1O	OCc1ccc[nH+]c1O	948.0
methoxycarbonyl	COC(=O)c1cccnc1O	COC(=O)c1ccc[nH+]c1O	938.9
ethyl	CCc1cccnc1O	CCc1ccc[nH+]c1O	929.3
hydroxy	Oc1cccnc1O	Oc1ccc[nH+]c1O	915.3
fluoro	Oc1ncccc1F	Oc1[nH+]cccc1F	897.2
benzyl	Oc1ncccc1Cc1ccccc1	Oc1[nH+]cccc1Cc1ccccc1	951.5
cyclopropyl	Oc1ncccc1C1CC1	Oc1[nH+]cccc1C1CC1	940.5
tert-butyl	CC(C)(C)c1cccnc1O	CC(C)(C)c1ccc[nH+]c1O	933.9
H	Oc1ccccn1 (2-hydroxypyridine)	Oc1cccc[nH+]1	913.2
acetamido	CC(=O)Nc1cccnc1O	CC(=O)Nc1ccc[nH+]c1O	950.6
acetoxy	CC(=O)Oc1cccnc1O	CC(=O)Oc1ccc[nH+]c1O	932.3
bromo	Oc1ncccc1Br	Oc1[nH+]cccc1Br	908.4
vinyl	C=Cc1cccnc1O	C=Cc1ccc[nH+]c1O	924.7
methyl	Cc1cccnc1O	Cc1ccc[nH+]c1O	925.3
trifluoromethyl	Oc1ncccc1C(F)(F)F	Oc1[nH+]cccc1C(F)(F)F	883.0
aminomethyl	NCc1cccnc1O	NCc1ccc[nH+]c1O	976.1
acetyl	CC(=O)c1cccnc1O	CC(=O)c1ccc[nH+]c1O	933.6
carbamoyl	NC(=O)c1cccnc1O	NC(=O)c1ccc[nH+]c1O	941.0
phenyl	Oc1ncccc1-c1ccccc1	Oc1[nH+]cccc1-c1ccccc1	942.7
nitro	O=[N+]([O-])c1cccnc1O	O=[N+]([O-])c1ccc[nH+]c1O	882.6
chloro	Oc1ncccc1Cl	Oc1[nH+]cccc1Cl	905.3

substituent	molecule	product	proton affinity (kJ/mol)
acetoxy	CC(=O)Oc1ccc(C(F)(F)F)nn1	CC(=O)Oc1ccc(C(F)(F)F)n[nH+]1	898.4
ethyl	CCc1ccc(C(F)(F)F)nn1	CCc1ccc(C(F)(F)F)n[nH+]1	906.2
aminomethyl	NCc1ccc(C(F)(F)F)nn1	NCc1ccc(C(F)(F)F)n[nH+]1	928.4
carbamoyl	NC(=O)c1ccc(C(F)(F)F)nn1	NC(=O)c1ccc(C(F)(F)F)n[nH+]1	861.5
isopropyl	CC(C)c1ccc(C(F)(F)F)nn1	CC(C)c1ccc(C(F)(F)F)n[nH+]1	909.1
methylthio	CSc1ccc(C(F)(F)F)nn1	CSc1ccc(C(F)(F)F)n[nH+]1	897.3
acetyl	CC(=O)c1ccc(C(F)(F)F)nn1	CC(=O)c1ccc(C(F)(F)F)n[nH+]1	871.2
cyano	N#Cc1ccc(C(F)(F)F)nn1	N#Cc1ccc(C(F)(F)F)n[nH+]1	820.4
benzyl	FC(F)(F)c1ccc(Cc2ccccc2)nn1	FC(F)(F)c1ccc(Cc2ccccc2)[nH+]n1	923.3
carboxy	O=C(O)c1ccc(C(F)(F)F)nn1	O=C(O)c1ccc(C(F)(F)F)n[nH+]1	860.8
hydroxymethyl	OCc1ccc(C(F)(F)F)nn1	OCc1ccc(C(F)(F)F)n[nH+]1	906.9
H	FC(F)(F)c1cccnn1	FC(F)(F)c1ccc[nH+]n1	874.2
bromo	FC(F)(F)c1ccc(Br)nn1	FC(F)(F)c1ccc(Br)[nH+]n1	863.4
cyclopropyl	FC(F)(F)c1ccc(C2CC2)nn1	FC(F)(F)c1ccc(C2CC2)[nH+]n1	908.5
fluoro	Fc1ccc(C(F)(F)F)nn1	Fc1ccc(C(F)(F)F)n[nH+]1	836.5
nitro	O=[N+]([O-])c1ccc(C(F)(F)F)nn1	O=[N+]([O-])c1ccc(C(F)(F)F)n[nH+]1	821.1
methylsulfonyl	CS(=O)(=O)c1ccc(C(F)(F)F)nn1	CS(=O)(=O)c1ccc(C(F)(F)F)n[nH+]1	849.8
formyl	O=Cc1ccc(C(F)(F)F)nn1	O=Cc1ccc(C(F)(F)F)n[nH+]1	852.2
dimethylamino	CN(C)c1ccc(C(F)(F)F)nn1	CN(C)c1ccc(C(F)(F)F)n[nH+]1	940.3
hydroxy	Oc1ccc(C(F)(F)F)nn1	Oc1ccc(C(F)(F)F)n[nH+]1	863.9
methyl	Cc1ccc(C(F)(F)F)nn1	Cc1ccc(C(F)(F)F)n[nH+]1	898.7
methoxycarbonyl	COC(=O)c1ccc(C(F)(F)F)nn1	COC(=O)c1ccc(C(F)(F)F)n[nH+]1	889.6
mercapto	FC(F)(F)c1ccc(S)nn1	FC(F)(F)c1ccc(S)[nH+]n1	874.6
ethynyl	C#Cc1ccc(C(F)(F)F)nn1	C#Cc1ccc(C(F)(F)F)n[nH+]1	883.4
phenyl	FC(F)(F)c1ccc(-c2ccccc2)nn1	FC(F)(F)c1ccc(-c2ccccc2)[nH+]n1	914.6
tert-butyl	CC(C)(C)c1ccc(C(F)(F)F)nn1	CC(C)(C)c1ccc(C(F)(F)F)n[nH+]1	918.5
chloro	FC(F)(F)c1ccc(Cl)nn1	FC(F)(F)c1ccc(Cl)[nH+]n1	856.6
methoxy	COc1ccc(C(F)(F)F)nn1	COc1ccc(C(F)(F)F)n[nH+]1	887.8
amino	Nc1ccc(C(F)(F)F)nn1	Nc1ccc(C(F)(F)F)n[nH+]1	908.0
vinyl	C=Cc1ccc(C(F)(F)F)nn1	C=Cc1ccc(C(F)(F)F)n[nH+]1	898.0